A relaxed molecule, computed positions (Å). Atoms in no particular order

atom x y z
C1 0.219 0.205 -0.031
F2 1.219 -0.331 2.036
C3 -0.985 0.199 -0.627
H4 1.519 -1.431 0.389
O5 -3.078 -0.774 -1.072
C6 -2.036 -0.808 -0.450
C7 0.704 -0.888 0.872
H8 2.129 0.897 -0.693
C9 1.208 1.303 -0.272
H10 -1.245 0.997 -1.313
H11 -1.864 -1.609 0.285
H12 0.808 2.048 -0.954
H13 1.472 1.783 0.668
H14 -0.070 -1.591 1.161

SMILES: C/C(=C/C=O)CF